Isomers, calculated (isolated molecules, 298.15 K):

C8H8BrNOS (±0.5 kcal/mol)

isomer	relative enthalpy (kcal/mol)
O=C(CBr)SCc1ccncc1	16.2
O=C(N[C@H](S)Br)c1ccccc1	4.8
O=C(NCS)c1cccc(Br)c1	3.6
O=C(CS)Nc1cccc(Br)c1	2.8
O=C(NCBr)c1cccc(S)c1	2.5
O=C(CBr)Nc1cccc(S)c1	2.3
CC(=O)Nc1ccc(Br)c(S)c1	1.3
CSc1cc(Br)ccc1C(N)=O	1.2
CC(=O)Nc1cc(S)cc(Br)c1	1.1
CC(=O)Nc1cc(S)ccc1Br	0.0

C12H14ClNO (±0.2 kcal/mol)

isomer	relative enthalpy (kcal/mol)
C=C[C@H](O/C=C\CN)c1ccc(Cl)cc1	1.3
C=C[C@H](O/C=C/CN)c1ccc(Cl)cc1	0.0

C9H16NP (±0.5 kcal/mol)

isomer	relative enthalpy (kcal/mol)
C#CCCN(C)/C=C/P(C)C	61.2
CC#C/C=C/N(C)CP(C)C	58.3
CP(C)/C=C/C=C/C=C/CN	36.6
CP(C)/N=C/C=C/C1CCC1	36.2
CP(C)[C@@H]1CC[C@@H](C#N)CC1	0.0

C17H26N2O2 (±0.9 kcal/mol)

isomer	relative enthalpy (kcal/mol)
CCOCN(c1ccc(/C=N/O)cc1C(C)(C)C)C1CC1	3.5
CCOC#Cc1cn(CC)nc1C[C@H]1CCC[C@H](C)OC1	0.0

C12H12ClF3 (±0.3 kcal/mol)

isomer	relative enthalpy (kcal/mol)
FC(F)(F)[C@H]1CC[C@H](c2ccc(Cl)cc2)C1	0.1
FC(F)(F)[C@H]1CC[C@@H](c2ccc(Cl)cc2)C1	0.0

C9H9N3O2 (±0.6 kcal/mol)

isomer	relative enthalpy (kcal/mol)
NCc1ccc2c([N+](=O)[O-])c[nH]c2c1	76.1
NCc1c[nH]c2cc([N+](=O)[O-])ccc12	74.9
NCc1cccc2cc([N+](=O)[O-])[nH]c12	73.7
NCc1cc2cccc([N+](=O)[O-])c2[nH]1	70.5
[N-]=[N+]=NC(=O)c1cccc(CCO)c1	50.1
CC(=O)Nc1cc(-c2ccco2)[nH]n1	28.6
N#CCN(C(=O)O)c1ccc(N)cc1	8.5
COc1ccc2nc(C(N)=O)[nH]c2c1	0.0

C11H19BrN2O2S2 (±0.3 kcal/mol)

isomer	relative enthalpy (kcal/mol)
CS[C@]1(Br)C[C@H]2[C@H]1[C@H]1CCN[C@H]1N[C@H]2S(C)(=O)=O	9.1
CS[C@]1(Br)C[C@H]2[C@@H]1[C@H]1CCN[C@@H]1N[C@H]2S(C)(=O)=O	9.0
CS[C@]1(Br)C[C@H]2[C@@H]1[C@H]1CCN[C@@H]1N[C@@H]2S(C)(=O)=O	6.0
CS[C@]1(Br)C[C@H]2[C@@H]1[C@@H]1CCN[C@@H]1N[C@H]2S(C)(=O)=O	0.0

C11H8S2 (±0.6 kcal/mol)

isomer	relative enthalpy (kcal/mol)
C#Cc1cccc(C#CS)c1SC	34.0
C1=C(c2cccs2)[C@H]1c1cccs1	14.2
C(#Cc1cccs1)Cc1cccs1	0.0